## Deprotonation enthalpies of CC(=O)CNC(=O)CC(C)C (computed, isolated molecules, 298.15 K, ±0.5 kcal/mol)

ion formed,atom,deprotonation enthalpy (kcal/mol)
CC(=O)C[N-]C(=O)CC(C)C,N,350.9
CC(=O)[CH-]NC(=O)CC(C)C,C,352.5
[CH2-]C(=O)CNC(=O)CC(C)C,C,355.5
CC(=O)CNC(=O)[CH-]C(C)C,C,368.4